Conformers, computed (isolated molecules, atoms numbered as in the SMILES, hydrogens last, machine-learned potential, ±0.004 eV)

**CC(=O)N[C@H]1NCCC[C@H]1[C@@H](Br)CO**

conformer: shape, energy above the lowest (eV)
- 1: C1-C2-N4-C5 -169°; C2-N4-C5-N6 84°; C9-C10-C11-Br12 -60°; C10-C11-C13-O14 66°; C11-C13-O14-H31 -69°; N4 on C5 equatorial; C11 on C10 axial; hydrogen bond O14-H···N6 1.84 Å, 0.000
- 2: C1-C2-N4-C5 174°; C2-N4-C5-N6 107°; C9-C10-C11-Br12 49°; C10-C11-C13-O14 57°; C11-C13-O14-H31 -159°; N4 on C5 axial; C11 on C10 equatorial, 0.156
- 3: C1-C2-N4-C5 171°; C2-N4-C5-N6 160°; C9-C10-C11-Br12 -159°; C10-C11-C13-O14 179°; C11-C13-O14-H31 59°; N4 on C5 equatorial; C11 on C10 axial, 0.189
- 4: C1-C2-N4-C5 -176°; C2-N4-C5-N6 132°; C9-C10-C11-Br12 -84°; C10-C11-C13-O14 174°; C11-C13-O14-H31 59°; N4 on C5 axial; C11 on C10 equatorial, 0.222
- 5: C1-C2-N4-C5 -166°; C2-N4-C5-N6 136°; C9-C10-C11-Br12 -80°; C10-C11-C13-O14 175°; C11-C13-O14-H31 58°; N4 on C5 axial; C11 on C10 equatorial, 0.283

**CC(=O)N[C@H]1NCCC[C@@H]1[C@H](Br)CO**

- 1: C1-C2-N4-C5 -167°; C2-N4-C5-N6 139°; C9-C10-C11-Br12 78°; C10-C11-C13-O14 -52°; C11-C13-O14-H31 -54°; N4 on C5 equatorial; C11 on C10 equatorial; hydrogen bond O14-H···O3 1.84 Å, 0.000
- 2: C1-C2-N4-C5 170°; C2-N4-C5-N6 -66°; C9-C10-C11-Br12 -77°; C10-C11-C13-O14 -55°; C11-C13-O14-H31 82°; N4 on C5 equatorial; C11 on C10 equatorial; hydrogen bond O14-H···O3 1.97 Å, 0.013
- 3: C1-C2-N4-C5 -177°; C2-N4-C5-N6 145°; C9-C10-C11-Br12 71°; C10-C11-C13-O14 -150°; C11-C13-O14-H31 72°; N4 on C5 equatorial; C11 on C10 equatorial; hydrogen bond O14-H···O3 2.11 Å, 0.041
- 4: C1-C2-N4-C5 -172°; C2-N4-C5-N6 76°; C9-C10-C11-Br12 -72°; C10-C11-C13-O14 -165°; C11-C13-O14-H31 -64°; N4 on C5 equatorial; C11 on C10 equatorial, 0.140
- 5: C1-C2-N4-C5 172°; C2-N4-C5-N6 -58°; C9-C10-C11-Br12 67°; C10-C11-C13-O14 -172°; C11-C13-O14-H31 -58°; N4 on C5 equatorial; C11 on C10 equatorial, 0.157

**CC(=O)N[C@H]1NCSC[C@]1(C#Cc1cc(C(C)C)n[nH]1)NN**

- 1: C1-C2-N4-C5 177°; C2-N4-C5-N6 134°; C14-C15-C16-C17 -86°; C9-C10-N21-N22 160°; C10-N21-N22-H43 -31°; N4 on C5 axial; C11 on C10 equatorial; N21 on C10 axial; hydrogen bond N20-H···O3 2.01 Å, 0.000
- 2: C1-C2-N4-C5 172°; C2-N4-C5-N6 63°; C14-C15-C16-C17 -91°; C9-C10-N21-N22 48°; C10-N21-N22-H43 -98°; N4 on C5 axial; C11 on C10 equatorial; N21 on C10 axial; hydrogen bond N6-H···O3 2.25 Å, 0.044
- 3: C1-C2-N4-C5 170°; C2-N4-C5-N6 64°; C14-C15-C16-C17 -148°; C9-C10-N21-N22 -174°; C10-N21-N22-H43 96°; N4 on C5 axial; C11 on C10 equatorial; N21 on C10 axial; hydrogen bond N6-H···O3 2.25 Å, 0.063
- 4: C1-C2-N4-C5 169°; C2-N4-C5-N6 136°; C14-C15-C16-C17 -148°; C9-C10-N21-N22 -171°; C10-N21-N22-H43 99°; N4 on C5 axial; C11 on C10 equatorial; N21 on C10 axial; hydrogen bond N20-H···O3 2.06 Å, 0.073
- 5: C1-C2-N4-C5 172°; C2-N4-C5-N6 64°; C14-C15-C16-C17 68°; C9-C10-N21-N22 165°; C10-N21-N22-H43 162°; N4 on C5 equatorial; C11 on C10 axial; N21 on C10 equatorial; hydrogen bond N6-H···O3 2.12 Å, 0.102